Geometry, calculated (isolated molecules, Å, at the energy minimum)

46
C15H22BrF3NO3P
C -1.99 0.75 -0.98
C 0.42 -0.86 0.25
H -2.84 -4.72 -0.50
H -2.38 -0.43 0.66
H -0.76 -1.71 -1.40
H -2.39 0.69 -2.00
H -0.11 -5.06 0.36
O -0.85 -0.25 2.58
H 1.18 1.87 3.27
C -1.78 0.05 3.49
C 1.19 1.13 2.47
C 2.09 1.62 1.27
H 1.22 -1.01 -0.48
H -0.09 0.24 -1.61
C 0.54 2.16 -1.17
C 0.97 1.88 0.31
N -2.12 -0.57 -0.31
H 0.20 3.18 -1.30
F -2.86 0.62 2.94
H 0.38 2.65 0.81
H 2.80 0.87 0.94
H 3.20 3.63 -4.30
Br 3.15 3.18 1.73
C -2.54 -3.71 -0.78
H -2.58 1.47 -0.42
H 2.69 1.93 -4.57
H 0.93 -3.69 0.71
P -1.42 -3.03 0.50
O 1.97 2.91 -2.88
H -3.42 -3.09 -0.84
C -0.93 -1.46 -0.35
F -1.33 0.92 4.41
H 1.57 0.19 2.87
C 1.57 1.82 -2.21
C 3.01 2.67 -3.83
H 3.90 2.31 -3.33
C -0.26 0.87 1.90
C 0.09 -4.02 0.11
H 0.69 -1.36 1.18
H 0.36 -3.95 -0.95
F -2.15 -1.05 4.10
C -0.50 1.01 -0.95
O 2.02 0.72 -2.39
H -2.05 -3.75 -1.76
H -0.90 1.73 2.04
C 0.09 0.62 0.43
SMILES: COC(=O)[C@@H]1[C@@H]2[C@@H](Br)C[C@H](OC(F)(F)F)[C@]23C[C@@H](P(C)C)NC[C@@H]13